Calculated tautomers (isolated molecules, 298.15 K, ±0.02 eV)

| tautomer A | tautomer B | ΔH (A to B) (eV) | ΔG (A to B) (eV) |
| --- | --- | --- | --- |
| C=CC(C)(C)CNC(C)=O | C=CC(C)(C)CN=C(C)O | 0.606 | 0.628 |
| C=CC(C)(C)CNC(C)=O | C=CC(C)(C)CNC(=C)O | 1.118 | 1.158 |
| C=CC(C)(C)COC(C)=O | C=CC(C)(C)COC(=C)O | 1.123 | 1.135 |
| C=CCC(C)(C)C(C)=O | C=CCC(C)(C)C(=C)O | 0.478 | 0.494 |
| C=CCC(C)(C)C(N)=O | C=CCC(C)(C)C(=N)O | 0.475 | 0.499 |
| C=CCC(C)(C)NC(C)=O | C=CCC(C)(C)N=C(C)O | 0.714 | 0.725 |
| C=CCC(C)(C)NC(C)=O | C=CCC(C)(C)NC(=C)O | 1.148 | 1.164 |
| C=CCC(C)(C)OC(C)=O | C=CCC(C)(C)OC(=C)O | 1.214 | 1.244 |